Bond dissociation enthalpy by substituent, calculated (gas phase, 298.15 K, from a machine-learned potential, ±0.5 kcal/mol)

{"substituent": "2-hydroxyethyl", "molecule": "NCNC(=O)NCCO", "product": "NCN[C]=O + [NH]CCO", "bond_dissociation_enthalpy_kcal_per_mol": 94.7}
{"substituent": "methylsulfonyl", "molecule": "CS(=O)(=O)NC(=O)NCN", "product": "CS([NH])(=O)=O + NCN[C]=O", "bond_dissociation_enthalpy_kcal_per_mol": 95.3}
{"substituent": "H", "molecule": "NCNC(N)=O", "product": "NCN[C]=O + [NH2]", "bond_dissociation_enthalpy_kcal_per_mol": 97.1}
{"substituent": "difluoromethyl", "molecule": "NCNC(=O)NC(F)F", "product": "NCN[C]=O + [NH]C(F)F", "bond_dissociation_enthalpy_kcal_per_mol": 97.8}
{"substituent": "dihydroxyboryl", "molecule": "NCNC(=O)NB(O)O", "product": "NCN[C]=O + [NH]B(O)O", "bond_dissociation_enthalpy_kcal_per_mol": 112.0}

{"substituent": "4-pyridyl", "molecule": "NC(Cc1ccco1)c1ccncc1", "product": "[NH2] + [CH](Cc1ccco1)c1ccncc1", "bond_dissociation_enthalpy_kcal_per_mol": 77.4}
{"substituent": "H", "molecule": "NCCc1ccco1", "product": "[NH2] + [CH2]Cc1ccco1", "bond_dissociation_enthalpy_kcal_per_mol": 87.2}
{"substituent": "benzyl", "molecule": "NC(Cc1ccccc1)Cc1ccco1", "product": "[NH2] + [CH](Cc1ccccc1)Cc1ccco1", "bond_dissociation_enthalpy_kcal_per_mol": 87.8}
{"substituent": "cyanomethyl", "molecule": "N#CCC(N)Cc1ccco1", "product": "N#CC[CH]Cc1ccco1 + [NH2]", "bond_dissociation_enthalpy_kcal_per_mol": 88.7}
{"substituent": "hydroxy", "molecule": "NC(O)Cc1ccco1", "product": "[NH2] + O[CH]Cc1ccco1", "bond_dissociation_enthalpy_kcal_per_mol": 89.5}

{"substituent": "isopropenyl", "molecule": "C=C(C)C(CO)CCC#N", "product": "C=C(C)[C](CO)CCC#N + [H]", "bond_dissociation_enthalpy_kcal_per_mol": 87.9}
{"substituent": "4-aminophenyl", "molecule": "N#CCCC(CO)c1ccc(N)cc1", "product": "N#CCC[C](CO)c1ccc(N)cc1 + [H]", "bond_dissociation_enthalpy_kcal_per_mol": 89.4}
{"substituent": "methoxy", "molecule": "COC(CO)CCC#N", "product": "CO[C](CO)CCC#N + [H]", "bond_dissociation_enthalpy_kcal_per_mol": 95.0}
{"substituent": "dihydroxyboryl", "molecule": "N#CCCC(CO)B(O)O", "product": "N#CCC[C](CO)B(O)O + [H]", "bond_dissociation_enthalpy_kcal_per_mol": 95.4}
{"substituent": "methyl", "molecule": "CC(CO)CCC#N", "product": "C[C](CO)CCC#N + [H]", "bond_dissociation_enthalpy_kcal_per_mol": 98.0}